Computed electron affinities of radicals (gas phase, 298.15 K, ±2 kJ/mol):

radical: anion, electron affinity (kJ/mol)
[C]#CCOC(=O)CC(N)=O: [C-]#CCOC(=O)CC(N)=O, 341.1
C#CCOC(=O)[CH]C(N)=O: C#CCOC(=O)[CH-]C(N)=O, 276.5
C#CCOC(=O)CC([NH])=O: C#CCOC(=O)CC([NH-])=O, 309.5
[C]#CCOC(=O)CC1CC1: [C-]#CCOC(=O)CC1CC1, 318.8
C#CCOC(=O)[CH]C1CC1: C#CCOC(=O)[CH-]C1CC1, 162.7
[C]#CCOC(=O)CC1CCC1: [C-]#CCOC(=O)CC1CCC1, 318.8
C#CCOC(=O)[CH]C1CCC1: C#CCOC(=O)[CH-]C1CCC1, 178.7
[C]#CCOC(=O)CCC: [C-]#CCOC(=O)CCC, 318.0
C#CCOC(=O)[CH]CC: C#CCOC(=O)[CH-]CC, 171.4
[C]#CCOC(=O)CCN: [C-]#CCOC(=O)CCN, 322.9
C#CCOC(=O)[CH]CN: C#CCOC(=O)[CH-]CN, 192.1
C#CCOC(=O)CC[NH]: C#CCOC(=O)CC[NH-], 106.5
[C]#CCOC(=O)CCO: [C-]#CCOC(=O)CCO, 332.9
C#CCOC(=O)[CH]CO: C#CCOC(=O)[CH-]CO, 208.2
C#CCOC(=O)CC[O]: C#CCOC(=O)CC[O-], 215.2
[C]#CCOC(=O)CN: [C-]#CCOC(=O)CN, 325.0
C#CCOC(=O)[CH]N: C#CCOC(=O)[CH-]N, 114.0
C#CCOC(=O)C[NH]: C#CCOC(=O)C[NH-], 129.9
[C]#CCOC(=O)CN(C)C: [C-]#CCOC(=O)CN(C)C, 322.6
C#CCOC(=O)[CH]N(C)C: C#CCOC(=O)[CH-]N(C)C, 122.9